# Enthalpies of isomers (calculated, isolated molecules, 298.15 K, ±0.01 eV)

## C8H14O2

isomer: ΔH relative to the lowest isomer listed (eV)
C1CO[C@@H]2CCOC[C@@H]2C1: 0.042
C1CO[C@@H]2CCOC[C@H]2C1: 0.000

## C13H15N5O2S

CNc1cccc(N(/C=N\O)[C@@H]2SCNc3oncc32)c1: 0.172
CNc1cccc(N(/C=N/O)[C@@H]2SCNc3oncc32)c1: 0.000

## C12H19F3NO2P

CP(C)[C@@H]1C[C@@H](C=O)[C@@H](C(F)(F)F)[C@@]1(C)CC(N)=O: 0.160
CP(C)[C@@H]1C[C@H](C=O)[C@H](C(F)(F)F)[C@@]1(C)CC(N)=O: 0.065
CP(C)[C@@H]1C[C@H](C=O)[C@@H](C(F)(F)F)[C@@]1(C)CC(N)=O: 0.055
CP(C)[C@@H]1C[C@H](C=O)[C@@H](C(F)(F)F)[C@]1(C)CC(N)=O: 0.000

## C9H8O

C#C/C(C)=C/c1ccco1: 0.068
C#C/C(C)=C\c1ccco1: 0.000

## C6H9FO

FC[C@@H]1C[C@@H]1[C@H]1CO1: 0.111
FC[C@@H]1C[C@@H]1[C@@H]1CO1: 0.027
FC[C@@H]1C[C@H]1[C@H]1CO1: 0.023
FC[C@@H]1C[C@H]1[C@@H]1CO1: 0.000

## C9H12O3

O=C(O)[C@@H]1C=CCC[C@@H]1[C@@H]1CO1: 0.014
O=C(O)[C@@H]1C=CCC[C@@H]1[C@H]1CO1: 0.008
O=C(O)[C@@H]1C=CCC[C@H]1[C@H]1CO1: 0.007
O=C(O)[C@@H]1C=CCC[C@H]1[C@@H]1CO1: 0.000

## C11H11NO2

Cc1ccc(CC(=O)/N=C\C=O)cc1: 0.042
Cc1ccc(CC(=O)/N=C/C=O)cc1: 0.000

## C13H13NO4

COC(=O)[C@@H]1C(=O)NC(=O)[C@@H]1c1ccc(C)cc1: 0.052
COC(=O)[C@@H]1C(=O)NC(=O)[C@H]1c1ccc(C)cc1: 0.000